Conformers, computed (gas phase, atoms numbered as in the SMILES, hydrogens last, machine-learned potential, ±0.4 kJ/mol)

**Cc1cn(/C=C(/c2ccn[nH]2)C(C)C)cn1**

conformer: shape | relative energy (kJ/mol)
- 1: C3-N4-C5-C6 -40°; C5-C6-C7-C8 128°; C5-C6-C12-C13 -126° | 0.0
- 2: C3-N4-C5-C6 -139°; C5-C6-C7-C8 -56°; C5-C6-C12-C13 128° | 1.2
- 3: C3-N4-C5-C6 70°; C5-C6-C7-C8 -147°; C5-C6-C12-C13 -97° | 5.4

**Cc1cn(/C=C(\c2ccn[nH]2)C(C)C)cn1**

- 1: C3-N4-C5-C6 -11°; C5-C6-C7-C8 110°; C5-C6-C12-C13 122° | 0.0
- 2: C3-N4-C5-C6 55°; C5-C6-C7-C8 -155°; C5-C6-C12-C13 14° | 2.4
- 3: C3-N4-C5-C6 -160°; C5-C6-C7-C8 -115°; C5-C6-C12-C13 -122° | 4.1

**Cc1ccc(/C=C/N(C)COC(F)(F)F)cc1**

- 1: C4-C5-C6-C7 158°; C6-C7-N8-C9 6°; C7-N8-C10-O11 -77°; N8-C10-O11-C12 178°; C10-O11-C12-F13 179° | 0.0
- 2: C4-C5-C6-C7 159°; C6-C7-N8-C9 6°; C7-N8-C10-O11 -74°; N8-C10-O11-C12 -119°; C10-O11-C12-F13 -60° | 0.6
- 3: C4-C5-C6-C7 156°; C6-C7-N8-C9 4°; C7-N8-C10-O11 -92°; N8-C10-O11-C12 67°; C10-O11-C12-F13 164° | 0.8
- 4: C4-C5-C6-C7 171°; C6-C7-N8-C9 6°; C7-N8-C10-O11 -93°; N8-C10-O11-C12 75°; C10-O11-C12-F13 168° | 1.2
- 5: C4-C5-C6-C7 -19°; C6-C7-N8-C9 -9°; C7-N8-C10-O11 79°; N8-C10-O11-C12 -120°; C10-O11-C12-F13 179° | 1.3

**FC(F)(F)OC=C=Cc1ccccc1**

- 1: F1-C2-O5-C6 178°; C2-O5-C6-C7 5°; C7-C8-C9-C10 3° | 0.0
- 2: F1-C2-O5-C6 179°; C2-O5-C6-C7 -165°; C7-C8-C9-C10 2° | 1.3
- 3: F1-C2-O5-C6 180°; C2-O5-C6-C7 163°; C7-C8-C9-C10 178° | 1.4
- 4: F1-C2-O5-C6 -59°; C2-O5-C6-C7 -179°; C7-C8-C9-C10 2° | 1.5